## Bond lengths and angles (computed, isolated molecules, atoms numbered as in the SMILES, hydrogens last)

### OCCCOC[SiH3]

bond: length (Å)
O1-C2: 1.415
C2-C3: 1.521
C3-C4: 1.513
C4-O5: 1.421
O5-C6: 1.420
C6-Si7: 1.882
O1-H8: 0.962
C2-H9: 1.089
C2-H10: 1.097
C3-H11: 1.091
C3-H12: 1.092
C4-H13: 1.095
C4-H14: 1.097
C6-H15: 1.097
C6-H16: 1.097
Si7-H17: 1.476
Si7-H18: 1.473
Si7-H19: 1.474

angle: value (degrees)
O1-C2-C3: 112.9
C2-C3-C4: 113.1
C3-C4-O5: 109.2
C4-O5-C6: 112.3
O5-C6-Si7: 108.5

### C[C@@H](c1cnnc(N(C)c2occ(N)c2N)c1)c1cccnn1

bond: length (Å)
C1-C2: 1.530
C2-C3: 1.520
C3:C4: 1.408
C4:N5: 1.321
N5:N6: 1.340
N6:C7: 1.330
C7-N8: 1.383
N8-C9: 1.459
N8-C10: 1.388
C10:O11: 1.368
O11:C12: 1.370
C12:C13: 1.357
C13-N14: 1.401
C13:C15: 1.435
C15-N16: 1.401
C7:C17: 1.407
C2-C18: 1.509
C18:C19: 1.397
C19:C20: 1.376
C20:C21: 1.394
C21:N22: 1.329
N22:N23: 1.333
C17:C3: 1.367
N23:C18: 1.333
C15:C10: 1.361
C1-H24: 1.087
C1-H25: 1.089
C1-H26: 1.088
C2-H27: 1.094
C4-H28: 1.082
C9-H29: 1.086
C9-H30: 1.086
C9-H31: 1.090
C12-H32: 1.074
N14-H33: 1.008
N14-H34: 1.011
N16-H35: 1.010
N16-H36: 1.015
C17-H37: 1.076
C19-H38: 1.081
C20-H39: 1.080
C21-H40: 1.080

angle: value (degrees)
C1-C2-C3: 110.8
C1-C2-C18: 112.0
C3-C2-C18: 109.5
C2-C3-C4: 121.3
C2-C3-C17: 122.8
C4-C3-C17: 115.9
C3-C4-N5: 123.7
C4-N5-N6: 120.3
N5-N6-C7: 118.9
N6-C7-N8: 116.9
N6-C7-C17: 122.9
N8-C7-C17: 120.2
C7-N8-C9: 119.1
C7-N8-C10: 119.7

### CSc1ccnc(S)c1

bond: length (Å)
C1-S2: 1.796
S2-C3: 1.748
C3:C4: 1.401
C4:C5: 1.380
C5:N6: 1.342
N6:C7: 1.328
C7-S8: 1.763
C7:C9: 1.399
C9:C3: 1.387
C1-H10: 1.087
C1-H11: 1.087
C1-H12: 1.087
C4-H13: 1.080
C5-H14: 1.082
S8-H15: 1.337
C9-H16: 1.079

angle: value (degrees)
C1-S2-C3: 102.6
S2-C3-C4: 117.3
S2-C3-C9: 124.7
C4-C3-C9: 118.1
C3-C4-C5: 118.6
C4-C5-N6: 124.3
C5-N6-C7: 116.4
N6-C7-S8: 118.0
N6-C7-C9: 124.4
S8-C7-C9: 117.6
C7-C9-C3: 118.3

### CC(=O)N[C@@]1(NC(=O)c2nccnn2)CN1

bond: length (Å)
C1-C2: 1.508
C2=O3: 1.223
C2-N4: 1.358
N4-C5: 1.432
C5-N6: 1.432
N6-C7: 1.345
C7=O8: 1.220
C7-C9: 1.514
C9:N10: 1.337
N10:C11: 1.321
C11:C12: 1.396
C12:N13: 1.326
N13:N14: 1.331
C5-C15: 1.479
C15-N16: 1.481
N16-C5: 1.432
N14:C9: 1.330
C1-H17: 1.087
C1-H18: 1.088
C1-H19: 1.087
N4-H20: 1.009
N6-H21: 1.008
C11-H22: 1.082
C12-H23: 1.080
C15-H24: 1.081
C15-H25: 1.080
N16-H26: 1.017

angle: value (degrees)
C1-C2-O3: 121.3
C1-C2-N4: 114.7
O3-C2-N4: 124.0
C2-N4-C5: 126.2
N4-C5-N6: 111.6
N4-C5-C15: 121.0
N4-C5-N16: 121.8
N6-C5-C15: 119.9
N6-C5-N16: 112.7
C15-C5-N16: 61.2
C5-N6-C7: 122.3
N6-C7-O8: 124.3
N6-C7-C9: 114.1
O8-C7-C9: 121.5

### BrC/N=C/CC1CC1

bond: length (Å)
Br1-C2: 1.950
C2-N3: 1.435
N3=C4: 1.272
C4-C5: 1.493
C5-C6: 1.509
C6-C7: 1.503
C7-C8: 1.505
C8-C6: 1.500
C2-H9: 1.084
C2-H10: 1.091
C4-H11: 1.097
C5-H12: 1.094
C5-H13: 1.089
C6-H14: 1.082
C7-H15: 1.081
C7-H16: 1.079
C8-H17: 1.080
C8-H18: 1.079

angle: value (degrees)
Br1-C2-N3: 109.4
C2-N3-C4: 115.6
N3-C4-C5: 122.1
C4-C5-C6: 110.8
C5-C6-C7: 119.1
C5-C6-C8: 119.5
C7-C6-C8: 60.1
C6-C7-C8: 59.8
C7-C8-C6: 60.0

### CS(=O)(=O)[C@@H]1CC[C@@H](C(F)F)C1=O

bond: length (Å)
C1-S2: 1.762
S2=O3: 1.437
S2=O4: 1.432
S2-C5: 1.794
C5-C6: 1.531
C6-C7: 1.540
C7-C8: 1.532
C8-C9: 1.511
C9-F10: 1.365
C9-F11: 1.355
C8-C12: 1.525
C12=O13: 1.205
C12-C5: 1.525
C1-H14: 1.088
C1-H15: 1.087
C1-H16: 1.086
C5-H17: 1.088
C6-H18: 1.088
C6-H19: 1.089
C7-H20: 1.087
C7-H21: 1.087
C8-H22: 1.090
C9-H23: 1.088

angle: value (degrees)
C1-S2-O3: 108.6
C1-S2-O4: 108.6
C1-S2-C5: 103.6
O3-S2-O4: 119.9
O3-S2-C5: 106.9
O4-S2-C5: 108.0
S2-C5-C6: 110.0
S2-C5-C12: 108.5
C6-C5-C12: 104.7
C5-C6-C7: 105.4
C6-C7-C8: 105.7
C7-C8-C9: 113.9
C7-C8-C12: 105.7
C9-C8-C12: 108.4